# Calculated bonds broken and formed (isolated molecules, 298.15 K, bond dissociation enthalpies in kJ/mol, from a machine-learned potential, ±1.9 kJ/mol)

O=[N+]([O-])CCOO + methane (C) -> nitromethane (C[N+](=O)[O-]) + CCOO
Broken: N-C in O=[N+]([O-])CCOO 260.4, C-H in methane (C) 438.0
Formed: N-C in nitromethane (C[N+](=O)[O-]) 253.2, C-H in CCOO 429.0
ΔH = 698.4 - 682.2 = 16.2 kJ/mol